# Calculated conformers of CN1C[C@@H](NN)C[C@@]1(F)[C@@](C)(F)C(N)=O (gas phase, atoms numbered as in the SMILES, hydrogens last, ±0.4 kJ/mol)

| conformer | shape | ΔE (kJ/mol) |
| --- | --- | --- |
| 1 | C3-C4-N5-N6 -73°; C4-N5-N6-H23 -86°; C7-C8-C10-C11 71°; C8-C10-C13-N14 -105°; C10-C13-N14-H30 175° | 0.00 |
| 2 | C3-C4-N5-N6 -73°; C4-N5-N6-H23 -85°; C7-C8-C10-C11 71°; C8-C10-C13-N14 -106°; C10-C13-N14-H30 174° | 0.10 |
| 3 | C3-C4-N5-N6 54°; C4-N5-N6-H23 -89°; C7-C8-C10-C11 68°; C8-C10-C13-N14 -107°; C10-C13-N14-H30 174° | 6.03 |
| 4 | C3-C4-N5-N6 -64°; C4-N5-N6-H23 96°; C7-C8-C10-C11 -179°; C8-C10-C13-N14 -115°; C10-C13-N14-H30 2°; hydrogen bond N5-H···O15 2.22 Å | 6.63 |